**Reaction energies (computed, gas phase, 298.15 K, ±0.5 to 1.1 kcal/mol)**

{"reaction": "CC(C)C + Cc1cc(NS(=O)(=O)c2cccnn2)ccn1 ⇌ CC(C)(C)c1cc(NS(=O)(=O)c2cccnn2)ccn1 + C", "heat_of_reaction_kcal_per_mol": -4.5, "delta_g_kcal_per_mol": -1.2, "log10_k": 0.9}
{"reaction": "CC(C)(C)c1cc(NS(=O)(=O)c2cccnn2)c(Cl)cn1 + Cl ⇌ CC(C)(C)c1cc(NS(=O)(=O)c2cccnn2)ccn1 + ClCl", "heat_of_reaction_kcal_per_mol": 28.4, "delta_g_kcal_per_mol": 27.7, "log10_k": -20.3}
{"reaction": "CC(C)(CCl)c1cc(NS(=O)(=O)c2cccnn2)ccn1 + Cl ⇌ CC(C)(C)c1cc(NS(=O)(=O)c2cccnn2)ccn1 + ClCl", "heat_of_reaction_kcal_per_mol": 30.6, "delta_g_kcal_per_mol": 29.6, "log10_k": -21.7}
{"reaction": "CC(C)(C)c1cc(NS(=O)(=O)c2cc(Cl)cnn2)ccn1 + Cl ⇌ CC(C)(C)c1cc(NS(=O)(=O)c2cccnn2)ccn1 + ClCl", "heat_of_reaction_kcal_per_mol": 27.4, "delta_g_kcal_per_mol": 26.5, "log10_k": -19.5}
{"reaction": "NC(Cl)CSCCO + Cl ⇌ NCCSCCO + ClCl", "heat_of_reaction_kcal_per_mol": 35.4, "delta_g_kcal_per_mol": 33.6, "log10_k": -24.7}
{"reaction": "C=CSCCN + O ⇌ NCCSCCO", "heat_of_reaction_kcal_per_mol": -8.8, "delta_g_kcal_per_mol": 2.8, "log10_k": -2.0}
{"reaction": "CCO + CSCCN ⇌ NCCSCCO + C", "heat_of_reaction_kcal_per_mol": -4.5, "delta_g_kcal_per_mol": -1.8, "log10_k": 1.3}
{"reaction": "NCCS(=O)CCO + O ⇌ NCCSCCO + OO", "heat_of_reaction_kcal_per_mol": 52.8, "delta_g_kcal_per_mol": 51.2, "log10_k": -37.6}
{"reaction": "C#CC1CC1CC(O)O ⇌ C#CC1CC1C=CO + O", "heat_of_reaction_kcal_per_mol": 14.9, "delta_g_kcal_per_mol": 3.6, "log10_k": -2.6}
{"reaction": "C#CC1CC1C(Br)C(O)Br ⇌ C#CC1CC1C=CO + BrBr", "heat_of_reaction_kcal_per_mol": 26.1, "delta_g_kcal_per_mol": 14.8, "log10_k": -10.8}
{"reaction": "C#C + CC1CC1C=CO ⇌ C#CC1CC1C=CO + C", "heat_of_reaction_kcal_per_mol": -7.5, "delta_g_kcal_per_mol": -7.6, "log10_k": 5.6}
{"reaction": "C#CCC(C)C=CO ⇌ C#CC1CC1C=CO + [H][H]", "heat_of_reaction_kcal_per_mol": 35.2, "delta_g_kcal_per_mol": 27.0, "log10_k": -19.8}
{"reaction": "CC(Cl)CCOO ⇌ CC=CCOO + Cl", "heat_of_reaction_kcal_per_mol": 16.6, "delta_g_kcal_per_mol": 5.5, "log10_k": -4.1}
{"reaction": "CCC(O)COO ⇌ CC=CCOO + O", "heat_of_reaction_kcal_per_mol": 11.3, "delta_g_kcal_per_mol": -0.2, "log10_k": 0.2}
{"reaction": "OOCC=CCCl + Cl ⇌ CC=CCOO + ClCl", "heat_of_reaction_kcal_per_mol": 27.0, "delta_g_kcal_per_mol": 26.4, "log10_k": -19.3}
{"reaction": "CCC(Br)COO ⇌ CC=CCOO + Br", "heat_of_reaction_kcal_per_mol": 17.4, "delta_g_kcal_per_mol": 6.5, "log10_k": -4.8}
{"reaction": "O=C1CC(Cl)CC([N+](=O)[O-])C1 ⇌ O=C1C=CCC([N+](=O)[O-])C1 + Cl", "heat_of_reaction_kcal_per_mol": 11.5, "delta_g_kcal_per_mol": 0.6, "log10_k": -0.4}
{"reaction": "O=C1CC(Br)CC([N+](=O)[O-])C1 ⇌ O=C1C=CCC([N+](=O)[O-])C1 + Br", "heat_of_reaction_kcal_per_mol": 13.3, "delta_g_kcal_per_mol": 2.3, "log10_k": -1.7}
{"reaction": "O=C1C=CC(Cl)C([N+](=O)[O-])C1 + Cl ⇌ O=C1C=CCC([N+](=O)[O-])C1 + ClCl", "heat_of_reaction_kcal_per_mol": 27.0, "delta_g_kcal_per_mol": 26.4, "log10_k": -19.4}
{"reaction": "O=C1C=CCC([N+](=O)[O-])C1Cl + Cl ⇌ O=C1C=CCC([N+](=O)[O-])C1 + ClCl", "heat_of_reaction_kcal_per_mol": 25.7, "delta_g_kcal_per_mol": 24.8, "log10_k": -18.2}
{"reaction": "C=Cc1cc(N(NC(N)=O)C(F)F)nnc1C(N)=O ⇌ C#Cc1cc(N(NC(N)=O)C(F)F)nnc1C(N)=O + [H][H]", "heat_of_reaction_kcal_per_mol": 44.4, "delta_g_kcal_per_mol": 35.2, "log10_k": -25.8}
{"reaction": "C#Cc1c(C(N)=O)nnc(N(NC(N)=O)C(F)F)c1[N+](=O)[O-] + O ⇌ C#Cc1cc(N(NC(N)=O)C(F)F)nnc1C(N)=O + O[N+](=O)[O-]", "heat_of_reaction_kcal_per_mol": 16.6, "delta_g_kcal_per_mol": 14.3, "log10_k": -10.5}
{"reaction": "C#Cc1cc(N(NC(N)=O)C(F)(F)Cl)nnc1C(N)=O + Cl ⇌ C#Cc1cc(N(NC(N)=O)C(F)F)nnc1C(N)=O + ClCl", "heat_of_reaction_kcal_per_mol": 22.3, "delta_g_kcal_per_mol": 21.1, "log10_k": -15.5}
{"reaction": "C#Cc1cc(N(NC(N)=O)C(F)F)nnc1C + NC=O ⇌ C#Cc1cc(N(NC(N)=O)C(F)F)nnc1C(N)=O + C", "heat_of_reaction_kcal_per_mol": -5.2, "delta_g_kcal_per_mol": -2.4, "log10_k": 1.7}
{"reaction": "CC1CCCCCNC1 ⇌ C1CCNC2CC2CC1 + [H][H]", "heat_of_reaction_kcal_per_mol": 30.5, "delta_g_kcal_per_mol": 22.6, "log10_k": -16.6}
{"reaction": "C1CCCCNCCC1 ⇌ C1CCNC2CC2CC1 + [H][H]", "heat_of_reaction_kcal_per_mol": 27.1, "delta_g_kcal_per_mol": 18.6, "log10_k": -13.6}
{"reaction": "ClC12CCCCCNC1C2 + Cl ⇌ C1CCNC2CC2CC1 + ClCl", "heat_of_reaction_kcal_per_mol": 31.7, "delta_g_kcal_per_mol": 31.0, "log10_k": -22.7}
{"reaction": "ClC1CCCC2CC2NC1 + Cl ⇌ C1CCNC2CC2CC1 + ClCl", "heat_of_reaction_kcal_per_mol": 31.6, "delta_g_kcal_per_mol": 31.1, "log10_k": -22.8}
{"reaction": "CN=CCNS(=O)(=O)CCO + O ⇌ O=CCNS(=O)(=O)CCO + CN", "heat_of_reaction_kcal_per_mol": 6.7, "delta_g_kcal_per_mol": 5.1, "log10_k": -3.8}
{"reaction": "O=S(=O)(CCO)NCC=NO + O ⇌ O=CCNS(=O)(=O)CCO + NO", "heat_of_reaction_kcal_per_mol": 12.3, "delta_g_kcal_per_mol": 10.8, "log10_k": -7.9}
{"reaction": "O=C(O)CNS(=O)(=O)CCO + O ⇌ O=CCNS(=O)(=O)CCO + OO", "heat_of_reaction_kcal_per_mol": 88.3, "delta_g_kcal_per_mol": 86.6, "log10_k": -63.5}
{"reaction": "COC(O)CNS(=O)(=O)CCO ⇌ O=CCNS(=O)(=O)CCO + CO", "heat_of_reaction_kcal_per_mol": 14.9, "delta_g_kcal_per_mol": 1.4, "log10_k": -1.0}
{"reaction": "N#Cc1cc(Cl)c(CCl)o1 + Cl ⇌ N#Cc1ccc(CCl)o1 + ClCl", "heat_of_reaction_kcal_per_mol": 25.3, "delta_g_kcal_per_mol": 24.8, "log10_k": -18.2}
{"reaction": "N#Cc1oc(CCl)cc1Cl + Cl ⇌ N#Cc1ccc(CCl)o1 + ClCl", "heat_of_reaction_kcal_per_mol": 24.8, "delta_g_kcal_per_mol": 24.3, "log10_k": -17.8}
{"reaction": "N#Cc1oc(CCl)cc1[N+](=O)[O-] + O ⇌ N#Cc1ccc(CCl)o1 + O[N+](=O)[O-]", "heat_of_reaction_kcal_per_mol": 21.6, "delta_g_kcal_per_mol": 20.3, "log10_k": -14.9}
{"reaction": "C#N + Cc1ccc(CCl)o1 ⇌ N#Cc1ccc(CCl)o1 + C", "heat_of_reaction_kcal_per_mol": -3.2, "delta_g_kcal_per_mol": -2.5, "log10_k": 1.8}
{"reaction": "CC(=O)OOC=O + CCF ⇌ CC(=O)OOC(=O)CF + C", "heat_of_reaction_kcal_per_mol": -2.7, "delta_g_kcal_per_mol": -1.0, "log10_k": 0.7}
{"reaction": "O=C(CF)OOC(=O)CCl + Cl ⇌ CC(=O)OOC(=O)CF + ClCl", "heat_of_reaction_kcal_per_mol": 21.2, "delta_g_kcal_per_mol": 20.3, "log10_k": -14.9}
{"reaction": "CC(=O)OOC(=O)C(F)Cl + Cl ⇌ CC(=O)OOC(=O)CF + ClCl", "heat_of_reaction_kcal_per_mol": 26.1, "delta_g_kcal_per_mol": 25.3, "log10_k": -18.6}
{"reaction": "CC + O=COOC(=O)CF ⇌ CC(=O)OOC(=O)CF + C", "heat_of_reaction_kcal_per_mol": -11.1, "delta_g_kcal_per_mol": -10.9, "log10_k": 8.0}
{"reaction": "C1=CCC(=Cc2ccco2)CC1 ⇌ C=C=Cc1ccco1 + C=CC=C", "heat_of_reaction_kcal_per_mol": 52.2, "delta_g_kcal_per_mol": 37.1, "log10_k": -27.2}
{"reaction": "C=C(O)Cc1ccco1 ⇌ C=C=Cc1ccco1 + O", "heat_of_reaction_kcal_per_mol": 24.0, "delta_g_kcal_per_mol": 12.2, "log10_k": -8.9}
{"reaction": "C=C=Cc1occc1[N+](=O)[O-] + O ⇌ C=C=Cc1ccco1 + O[N+](=O)[O-]", "heat_of_reaction_kcal_per_mol": 25.9, "delta_g_kcal_per_mol": 24.3, "log10_k": -17.8}
{"reaction": "CC=Cc1ccco1 ⇌ C=C=Cc1ccco1 + [H][H]", "heat_of_reaction_kcal_per_mol": 43.2, "delta_g_kcal_per_mol": 34.2, "log10_k": -25.1}